# Vibrations (computed, gas phase, harmonic)

## O=C(NC1CCCCC1)N[C@H]1CCC[C@H]2CNCC[C@H]2CC1, C18H33N3O

Frequencies (harmonic, cm-1): 20, 26, 40, 63, 78, 86, 100, 126, 163, 186, 188, 218, 231, 235, 261, 282, 305, 324, 334, 340, 350, 383, 394, 408, 430, 438, 448, 460, 470, 488, 499, 531, 564, 596, 633, 665, 712, 755, 778, 784, 800, 803, 817, 824, 855, 861, 868, 896, 907, 911, 918, 928, 941, 944, 973, 991, 996, 1012, 1022, 1040, 1051, 1056, 1072, 1077, 1086, 1094, 1103, 1121, 1128, 1137, 1152, 1157, 1169, 1175, 1182, 1200, 1216, 1218, 1231, 1235, 1257, 1260, 1269, 1282, 1291, 1296, 1303, 1308, 1317, 1331, 1343, 1346, 1355, 1362, 1363, 1369, 1373, 1381, 1386, 1387, 1387, 1388, 1390, 1395, 1401, 1408, 1414, 1418, 1426, 1478, 1484, 1486, 1489, 1491, 1491, 1493, 1494, 1497, 1498, 1501, 1503, 1506, 1512, 1525, 1550, 1750, 2970, 2999, 3004, 3008, 3012, 3016, 3017, 3019, 3024, 3026, 3029, 3032, 3034, 3038, 3044, 3055, 3060, 3065, 3065, 3076, 3076, 3077, 3077, 3080, 3083, 3083, 3085, 3086, 3093, 3095, 3522, 3597, 3618
Zero-point energy: 1331.9 kJ/mol
Entropy at 298.15 K (vibrations below 60 cm^-1 counted as 60): 621.4 J/(mol K)
Rotational constants (GHz): 0.796, 0.095, 0.091

## O=C(NC1CCCCC1)N[C@H]1CCC[C@H]2CNCC[C@@H]2CC1, C18H33N3O

Frequencies (harmonic, cm-1): 14, 21, 35, 56, 66, 78, 103, 108, 130, 168, 198, 208, 235, 258, 268, 284, 299, 310, 321, 351, 361, 372, 390, 404, 424, 439, 453, 468, 488, 493, 530, 538, 574, 577, 591, 615, 672, 753, 774, 777, 779, 800, 815, 824, 845, 857, 890, 894, 910, 911, 931, 948, 968, 973, 985, 995, 1004, 1019, 1041, 1050, 1058, 1074, 1080, 1085, 1090, 1107, 1121, 1131, 1134, 1145, 1154, 1159, 1179, 1184, 1190, 1193, 1201, 1209, 1230, 1239, 1262, 1267, 1273, 1283, 1284, 1300, 1308, 1311, 1320, 1324, 1335, 1347, 1351, 1358, 1363, 1364, 1377, 1381, 1382, 1387, 1387, 1394, 1398, 1400, 1402, 1404, 1414, 1417, 1430, 1459, 1478, 1484, 1486, 1487, 1492, 1493, 1497, 1498, 1500, 1505, 1510, 1512, 1520, 1527, 1551, 1749, 2909, 2928, 2968, 3006, 3009, 3017, 3018, 3020, 3026, 3027, 3027, 3036, 3039, 3041, 3043, 3045, 3053, 3060, 3068, 3075, 3077, 3077, 3078, 3081, 3083, 3090, 3091, 3093, 3099, 3100, 3535, 3631, 3634
Zero-point energy: 1331.8 kJ/mol
Entropy at 298.15 K (vibrations below 60 cm^-1 counted as 60): 627.0 J/(mol K)
Rotational constants (GHz): 0.582, 0.112, 0.104

## O=C(NC1CCCCC1)N[C@H]1CCC[C@@H]2CNCC[C@H]2CC1, C18H33N3O

Frequencies (harmonic, cm-1): 19, 21, 30, 63, 71, 81, 97, 112, 153, 164, 199, 226, 232, 252, 261, 274, 296, 336, 339, 341, 349, 350, 400, 416, 436, 443, 452, 466, 483, 503, 506, 520, 542, 560, 596, 621, 741, 768, 774, 779, 800, 805, 816, 827, 846, 861, 889, 904, 906, 908, 920, 941, 953, 964, 979, 992, 993, 1025, 1032, 1051, 1053, 1067, 1074, 1088, 1094, 1101, 1106, 1128, 1129, 1136, 1151, 1159, 1166, 1175, 1181, 1195, 1205, 1218, 1227, 1231, 1247, 1275, 1280, 1286, 1292, 1294, 1296, 1310, 1320, 1331, 1333, 1344, 1356, 1359, 1366, 1372, 1373, 1374, 1386, 1387, 1387, 1389, 1390, 1393, 1398, 1403, 1407, 1410, 1422, 1476, 1482, 1485, 1485, 1487, 1491, 1493, 1494, 1497, 1498, 1499, 1505, 1506, 1513, 1525, 1549, 1751, 2969, 2987, 3001, 3001, 3005, 3008, 3009, 3017, 3018, 3022, 3025, 3027, 3030, 3032, 3046, 3056, 3059, 3064, 3070, 3074, 3077, 3077, 3078, 3081, 3083, 3084, 3086, 3090, 3092, 3112, 3504, 3592, 3595
Zero-point energy: 1331.2 kJ/mol
Entropy at 298.15 K (vibrations below 60 cm^-1 counted as 60): 625.0 J/(mol K)
Rotational constants (GHz): 0.834, 0.087, 0.085

## O=C(NC1CCCCC1)N[C@H]1CO[C@H]2NCCC[C@@]23CCCC[C@@H]13, C19H33N3O2

Frequencies (harmonic, cm-1): 21, 22, 33, 53, 77, 86, 121, 128, 137, 175, 194, 197, 214, 242, 271, 280, 295, 310, 325, 340, 360, 372, 374, 403, 421, 433, 444, 464, 479, 488, 503, 508, 524, 550, 564, 576, 613, 675, 697, 740, 762, 774, 778, 804, 814, 827, 847, 858, 864, 870, 887, 895, 901, 907, 927, 940, 947, 964, 974, 995, 998, 1012, 1037, 1038, 1043, 1051, 1069, 1082, 1088, 1094, 1110, 1115, 1127, 1132, 1139, 1148, 1151, 1170, 1176, 1177, 1203, 1210, 1223, 1227, 1232, 1244, 1261, 1269, 1280, 1291, 1294, 1306, 1311, 1316, 1333, 1339, 1341, 1349, 1352, 1359, 1362, 1371, 1373, 1376, 1377, 1380, 1382, 1387, 1390, 1393, 1397, 1401, 1404, 1414, 1421, 1481, 1482, 1488, 1488, 1491, 1495, 1496, 1498, 1502, 1505, 1509, 1510, 1511, 1518, 1520, 1555, 1744, 2932, 2981, 3003, 3011, 3013, 3023, 3026, 3026, 3028, 3033, 3035, 3041, 3044, 3048, 3053, 3066, 3071, 3073, 3078, 3079, 3086, 3088, 3092, 3094, 3096, 3097, 3099, 3107, 3107, 3111, 3516, 3587, 3622
Zero-point energy: 1363.3 kJ/mol
Entropy at 298.15 K (vibrations below 60 cm^-1 counted as 60): 631.9 J/(mol K)
Rotational constants (GHz): 0.531, 0.119, 0.114